# Bonds broken and formed, computed (isolated molecules, 298.15 K, bond dissociation enthalpies in kJ/mol, from a machine-learned potential, ±2 kJ/mol)

OCC1CCCC(F)N1 + Cl (hydrogen chloride) → OCCl + FC1CCCCN1: ΔH 38.5 kJ/mol
  broken: C-C in OCC1CCCC(F)N1 347.2, Cl-H in Cl (hydrogen chloride) 431.1
  formed: C-Cl in OCCl 348.1, C-H in FC1CCCCN1 391.7

CC(=O)NC=C[N+](=O)[O-] + C (methane) → CC=CNC(C)=O + O=[NH+][O-]: ΔH 39.6 kJ/mol
  broken: C-N in CC(=O)NC=C[N+](=O)[O-] 323.7, C-H in C (methane) 438.0
  formed: C-C in CC=CNC(C)=O 427.6, N-H in O=[NH+][O-] 294.5